Geometry and vibrations, computed (gas phase, Å, at the energy minimum)

CNc1onnc1OC, C4H7N3O2:

16
CNc1onnc1OC C4H7N3O2
C 1.782 2.064 0.499
N -2.107 -0.309 0.628
O -0.345 -1.849 0.089
C -0.822 -0.606 0.307
N 1.181 0.832 0.011
C -0.119 0.570 0.310
N -2.267 0.917 0.827
H 1.242 2.914 0.090
O -0.934 1.555 0.637
H -0.437 -3.445 -1.153
H -0.647 -1.872 -1.966
C -0.891 -2.462 -1.082
H 1.758 0.009 0.054
H -1.971 -2.557 -0.990
H 2.809 2.106 0.149
H 1.768 2.135 1.588

Harmonic vibrations (cm^-1): 46, 88, 144, 155, 170, 199, 277, 326, 433, 487, 525, 619, 661, 668, 733, 792, 966, 1043, 1076, 1151, 1165, 1183, 1218, 1246, 1300, 1419, 1448, 1463, 1493, 1500, 1501, 1515, 1517, 1536, 1699, 3036, 3036, 3116, 3122, 3160, 3162, 3617
Zero-point energy: 323 kJ/mol
Entropy at 298.15 K (vibrations below 60 cm^-1 counted as 60): 396.4 J/(mol K)
Rotational constants (GHz): 2.600, 1.383, 0.947

O=C1C[C@H](S)CN1F, C4H6FNOS:

14
O=C1C[C@H](S)CN1F C4H6FNOS
N -0.753 -1.203 -0.506
H 0.013 2.360 1.243
H -1.592 0.464 0.485
C 0.333 0.797 -0.495
H -1.694 0.506 -1.296
C 1.156 -0.189 0.339
O 0.610 -2.539 0.806
H 1.193 0.112 1.387
F -1.837 -2.024 -0.247
C 0.366 -1.486 0.287
H 2.176 -0.323 -0.008
S 0.432 2.532 -0.017
C -1.081 0.212 -0.450
H 0.679 0.781 -1.528

Harmonic vibrations (cm^-1): 95, 148, 217, 249, 254, 316, 358, 460, 485, 582, 645, 757, 797, 891, 935, 970, 1036, 1079, 1114, 1182, 1202, 1223, 1230, 1271, 1321, 1331, 1379, 1465, 1532, 1836, 2695, 3031, 3068, 3090, 3145, 3147
Zero-point energy: 266 kJ/mol
Entropy at 298.15 K (vibrations below 60 cm^-1 counted as 60): 365.6 J/(mol K)
Rotational constants (GHz): 3.659, 1.053, 0.857

CC(=O)Oc1ccc(C(N)=O)cc1CO, C10H11NO4:

26
CC(=O)Oc1ccc(C(N)=O)cc1CO C10H11NO4
O 1.462 -1.666 -1.632
H -1.998 1.451 -0.433
O 0.907 -1.910 0.541
H 2.580 -3.835 0.343
H -1.238 -2.135 -0.809
N -1.651 3.962 0.160
H 2.011 -0.111 1.975
C 0.445 -0.594 0.608
C 1.914 -3.747 -0.511
C -1.448 -1.084 -1.025
H -1.823 4.949 0.230
H 1.064 -4.405 -0.338
C 1.140 0.260 1.454
C -1.105 1.133 0.088
C 1.423 -2.339 -0.636
H -0.227 -0.892 -2.499
C -0.835 3.435 1.120
H 2.422 -4.033 -1.425
C -0.692 -0.189 -0.080
O -0.483 4.073 2.093
C -0.418 2.012 0.917
H -1.676 3.554 -0.756
H -2.517 -0.930 -0.891
H 1.216 2.251 2.272
C 0.704 1.564 1.614
O -1.175 -0.771 -2.378

Harmonic vibrations (cm^-1): 45, 52, 57, 84, 88, 120, 144, 170, 191, 257, 289, 306, 359, 394, 410, 426, 482, 493, 526, 548, 568, 578, 608, 632, 653, 718, 763, 776, 798, 861, 921, 930, 947, 988, 993, 1032, 1064, 1072, 1098, 1124, 1145, 1199, 1216, 1247, 1267, 1307, 1337, 1378, 1390, 1412, 1438, 1448, 1479, 1487, 1522, 1536, 1629, 1637, 1660, 1759, 1804, 3034, 3068, 3103, 3144, 3180, 3187, 3204, 3219, 3596, 3727, 3776
Zero-point energy: 533 kJ/mol
Entropy at 298.15 K (vibrations below 60 cm^-1 counted as 60): 506.8 J/(mol K)
Rotational constants (GHz): 1.284, 0.344, 0.289